## Tautomers (computed, isolated molecules, 298.15 K, ±0.3 to 0.7 kcal/mol)

{"tautomer_a": "CC(=O)Nc1cccc(C(=O)NCC#N)c1", "tautomer_b": "CC(O)=Nc1cccc(C(O)=NCC#N)c1", "delta_h_a_to_b_kcal_per_mol": 22.0, "delta_g_a_to_b_kcal_per_mol": 23.6, "b_at_equilibrium": "<1"}
{"tautomer_a": "CC(=O)Nc1cccc(C(=O)NCC#N)c1", "tautomer_b": "C=C(O)Nc1cccc(C(O)=NCC#N)c1", "delta_h_a_to_b_kcal_per_mol": 38.0, "delta_g_a_to_b_kcal_per_mol": 38.8, "b_at_equilibrium": "<1"}
{"tautomer_a": "CC(=O)Nc1cccc(C(=O)NCC#N)c1", "tautomer_b": "CC(=O)Nc1cccc(C(O)=NCC#N)c1", "delta_h_a_to_b_kcal_per_mol": 13.0, "delta_g_a_to_b_kcal_per_mol": 13.0, "b_at_equilibrium": "<1"}
{"tautomer_a": "CC(=O)Nc1cccc(C(=O)NCC#N)c1", "tautomer_b": "CC(O)=Nc1cccc(C(=O)NCC#N)c1", "delta_h_a_to_b_kcal_per_mol": 10.4, "delta_g_a_to_b_kcal_per_mol": 10.8, "b_at_equilibrium": "<1"}
{"tautomer_a": "CSCC(=O)F", "tautomer_b": "CSC=C(O)F", "delta_h_a_to_b_kcal_per_mol": 22.8, "delta_g_a_to_b_kcal_per_mol": 22.6, "b_at_equilibrium": "<1"}
{"tautomer_a": "CC(=O)CCC(C)(C)NC(C)Cc1conn1", "tautomer_b": "CC(O)=CCC(C)(C)NC(C)Cc1conn1", "delta_h_a_to_b_kcal_per_mol": 8.5, "delta_g_a_to_b_kcal_per_mol": 11.1, "b_at_equilibrium": "<1"}
{"tautomer_a": "CC(=O)CCC(C)(C)NC(C)Cc1conn1", "tautomer_b": "C=C(O)CCC(C)(C)NC(C)Cc1conn1", "delta_h_a_to_b_kcal_per_mol": 12.5, "delta_g_a_to_b_kcal_per_mol": 13.5, "b_at_equilibrium": "<1"}